Dissociation curves of C#CC[SiH2]OC and thiophene (c1ccsc1), Si···S, calculated (gas phase, molecules kept rigid in the shapes that they have in contact, zero with the same shapes far apart, from a machine-learned potential, ±0.004 eV):

| distance (Å) | energy (eV) |
| --- | --- |
| 3.60 | -0.080 |
| 3.80 | -0.154 |
| 4.00 | -0.171 |
| 4.20 | -0.161 |
| 4.40 | -0.141 |
| 4.70 | -0.108 |
| 5.00 | -0.079 |
| 5.50 | -0.046 |
| 6.00 | -0.026 |
| 7.00 | -0.010 |
| 8.00 | -0.004 |
| 10.00 | 0.000 |